# Proton affinities, calculated (gas phase, 298.15 K, from a machine-learned potential, ±2 kJ/mol)

## CC(C)(C)c1csc(CN)n1

ion formed: atom | proton affinity (kJ/mol)
CC(C)(C)c1csc(CN)[nH+]1: N | 968
CC(C)(C)c1csc(C[NH3+])n1: N | 933

## CC(C)(C)c1csc(N)n1

CC(C)(C)c1csc(N)[nH+]1: N | 951
CC(C)(C)c1csc([NH3+])n1: N | 848

## CC(C)(C)c1csc(O)n1

CC(C)(C)c1csc(O)[nH+]1: N | 918

## CC(C)(C)c1csc(S)n1

CC(C)(C)c1csc(S)[nH+]1: N | 927
CC(C)(C)c1csc([SH2+])n1: S | 765

## CC(C)(C)c1nc(-c2ccccc2)cs1

CC(C)(C)c1[nH+]c(-c2ccccc2)cs1: N | 953

## CC(C)(C)c1nc(Br)cs1

CC(C)(C)c1[nH+]c(Br)cs1: N | 919

## CC(C)(C)c1nc(C#N)cs1

CC(C)(C)c1[nH+]c(C#N)cs1: N | 885
CC(C)(C)c1nc(C#[NH+])cs1: N | 815

## CC(C)(C)c1nc(C(=O)O)cs1

CC(C)(C)c1[nH+]c(C(=O)O)cs1: N | 927
CC(C)(C)c1nc(C(O)=[OH+])cs1: O | 863
CC(C)(C)c1nc(C(=O)[OH2+])cs1: O | 780